# Bonds broken and formed (calculated, gas phase, 298.15 K, bond dissociation enthalpies in kJ/mol, ±2 kJ/mol)

C#CCOc1cccc(C(=O)O)c1 + CCl → C + C#CCOc1cc(Cl)cc(C(=O)O)c1: ΔH -19.1 kJ/mol
  broken: H-C in C#CCOc1cccc(C(=O)O)c1 473.1, C-Cl in CCl 349.7
  formed: H-C in C 438.0, C-Cl in C#CCOc1cc(Cl)cc(C(=O)O)c1 403.9

CS(=O)(=O)C(O)C(=O)OCC(=O)O + Br → O=C(O)CBr + CS(=O)(=O)C(O)C(=O)O: ΔH -8.3 kJ/mol
  broken: C-O in CS(=O)(=O)C(O)C(=O)OCC(=O)O 365.3, Br-H in Br 364.7
  formed: C-Br in O=C(O)CBr 259.6, O-H in CS(=O)(=O)C(O)C(=O)O 478.7